## Conformers of CN(C)[C@H]1CCC[C@@H](Cc2ccccc2)O1 (computed, gas phase, atoms numbered as in the SMILES, hydrogens last, ±0.1 kcal/mol)

{"conformer": "1", "shape": "C1-N2-C4-C5 -61°; C7-C8-C9-C10 -62°; C8-C9-C10-C11 -72°; N2 on C4 equatorial; C9 on C8 equatorial", "delta_e_kcal_per_mol": 0.00}
{"conformer": "2", "shape": "C1-N2-C4-C5 -63°; C7-C8-C9-C10 57°; C8-C9-C10-C11 -101°; N2 on C4 equatorial; C9 on C8 equatorial", "delta_e_kcal_per_mol": 0.05}
{"conformer": "3", "shape": "C1-N2-C4-C5 176°; C7-C8-C9-C10 -175°; C8-C9-C10-C11 -88°; N2 on C4 equatorial; C9 on C8 equatorial", "delta_e_kcal_per_mol": 1.78}
{"conformer": "4", "shape": "C1-N2-C4-C5 71°; C7-C8-C9-C10 -66°; C8-C9-C10-C11 -77°; N2 on C4 equatorial; C9 on C8 equatorial", "delta_e_kcal_per_mol": 3.08}